# Calculated enthalpies of homolysis of O=[N+]([O-])c1coc(C2CC2)n1 (isolated molecules, 298.15 K, ±2 kJ/mol)

bond: radicals formed, enthalpy of homolysis (kJ/mol)
C-C: O=[N+]([O-])c1co[c]n1 + [CH]1CC1, 526
C-H: O=[N+]([O-])c1[c]oc(C2CC2)n1 + hydrogen atom ([H]), 518
C-H: O=[N+]([O-])c1coc([C]2CC2)n1 + hydrogen atom ([H]), 424
C-H: O=[N+]([O-])c1coc(C2[CH]C2)n1 + hydrogen atom ([H]), 458
C-N: O=[N+][O-] + [c]1coc(C2CC2)n1, 313